Calculated enthalpies of isomers (isolated molecules, 298.15 K)

**C6H7BN2O3 (±2 kJ/mol)**

isomer,enthalpy above the lowest of these (kJ/mol)
O/N=C(\B(O)O)c1cccnc1,225.0
NC(=O)c1cnccc1B(O)O,17.8
NC(=O)c1cccc(B(O)O)n1,8.5
NC(=O)OB(O)c1ccncc1,0.0

**C12H19N7O3 (±1.3 kJ/mol)**

isomer,enthalpy above the lowest of these (kJ/mol)
CC(=O)N[C@@H]1CNCNC[C@H](/N=N\C(=O)c2c[nH]c(O)n2)C1,49.6
CC(=O)N[C@@H]1CNCNC[C@H](/N=N/C(=O)c2c[nH]c(O)n2)C1,8.3
CC(=O)N[C@@H]1CNCNC[C@@H](/N=N/C(=O)c2c[nH]c(O)n2)C1,0.0

**C11H10ClF (±1 kJ/mol)**

isomer,enthalpy above the lowest of these (kJ/mol)
FC/C=C\C=C/c1ccc(Cl)cc1,18.0
FC/C=C/C=C\c1ccc(Cl)cc1,10.3
FC/C=C\C=C\c1ccc(Cl)cc1,7.1
FC/C=C/C=C/c1ccc(Cl)cc1,0.0

**C13H14OS (±1 kJ/mol)**

isomer,enthalpy above the lowest of these (kJ/mol)
COc1ccc([C@H]2C=C[C@@H](S)C=C2)cc1,0.3
COc1ccc([C@H]2C=C[C@H](S)C=C2)cc1,0.0

**C8H8O3S (±0.9 kJ/mol)**

isomer,enthalpy above the lowest of these (kJ/mol)
O=C(S)/C=C\[C@@H](O)c1ccco1,5.1
O=C(S)/C=C/[C@@H](O)c1ccco1,0.0

**C6H8ClN (±0.8 kJ/mol)**

isomer,enthalpy above the lowest of these (kJ/mol)
C#C/C=C\N(C)CCl,7.5
C#C/C=C/N(C)CCl,0.0

**C9H9ClO2 (±0.9 kJ/mol)**

isomer,enthalpy above the lowest of these (kJ/mol)
O=C1[C@H](Cl)CC[C@@H]1c1ccco1,0.2
O=C1[C@@H](Cl)CC[C@@H]1c1ccco1,0.0

**C8H15NO (±0.8 kJ/mol)**

isomer,enthalpy above the lowest of these (kJ/mol)
CC(=O)[C@@H]1CCC[C@@H]1CN,8.2
CC(=O)[C@@H]1CCC[C@H]1CN,0.0